## Bond strengths (calculated, isolated molecules, 298.15 K, ±2 kJ/mol)

### CN(C)c1cccc(Br)n1

bond: radicals formed | bond dissociation enthalpy (kJ/mol)
C-H: CN(C)c1cc[c]c(Br)n1 + hydrogen atom, [H] | 484.2
C-H: CN(C)c1[c]ccc(Br)n1 + hydrogen atom, [H] | 469.5
C-H: CN(C)c1c[c]cc(Br)n1 + hydrogen atom, [H] | 468.6
C-N: C[N]C + Brc1ccc[c]n1 | 410.3
C-H: [CH2]N(C)c1cccc(Br)n1 + hydrogen atom, [H] | 379.6
C-Br: CN(C)c1ccc[c]n1 + bromine atom, [Br] | 325.9
C-N: methyl radical, [CH3] + C[N]c1cccc(Br)n1 | 311.4

### Sc1cocc1-c1ccccc1

C-C: Sc1[c]coc1 + phenyl radical, [c]1ccccc1 | 526.0
C-H: Sc1[c]occ1-c1ccccc1 + hydrogen atom, [H] | 504.8
C-H: Sc1co[c]c1-c1ccccc1 + hydrogen atom, [H] | 500.8
C-H: Sc1cocc1-c1cc[c]cc1 + hydrogen atom, [H] | 472.3
C-H: Sc1cocc1-c1[c]cccc1 + hydrogen atom, [H] | 472.0
C-H: Sc1cocc1-c1c[c]ccc1 + hydrogen atom, [H] | 471.2
C-S: sulfanyl radical, [SH] + [c]1cocc1-c1ccccc1 | 391.7
S-H: [S]c1cocc1-c1ccccc1 + hydrogen atom, [H] | 325.9

### C=CC(OC=CC1CC1)[N+](=O)[O-]

C-C: [CH]=COC(C=C)[N+](=O)[O-] + [CH]1CC1 | 470.9
C-H: [CH]=CC(OC=CC1CC1)[N+](=O)[O-] + hydrogen atom, [H] | 470.6
C-H: C=[C]C(OC=CC1CC1)[N+](=O)[O-] + hydrogen atom, [H] | 469.5
C-H: C=CC(O[C]=CC1CC1)[N+](=O)[O-] + hydrogen atom, [H] | 461.1
C-H: C=CC(OC=CC1[CH]C1)[N+](=O)[O-] + hydrogen atom, [H] | 455.6
C-H: C=CC(OC=[C]C1CC1)[N+](=O)[O-] + hydrogen atom, [H] | 448.0
C-O: C=CC([O])[N+](=O)[O-] + [CH]=CC1CC1 | 422.1
C-H: C=CC(OC=C[C]1CC1)[N+](=O)[O-] + hydrogen atom, [H] | 398.0
C-C: vinyl radical, [CH]=C + O=[N+]([O-])[CH]OC=CC1CC1 | 395.9
C-H: C=C[C](OC=CC1CC1)[N+](=O)[O-] + hydrogen atom, [H] | 350.1
C-N: C=C[CH]OC=CC1CC1 + O=[N+][O-] | 184.4
C-O: C=C[CH][N+](=O)[O-] + [O]C=CC1CC1 | 182.0

### O=S(=O)(Nc1ccccc1)C1CCCCCCN1

C-H: O=S(=O)(Nc1cc[c]cc1)C1CCCCCCN1 + hydrogen atom, [H] | 474.2
C-H: O=S(=O)(Nc1c[c]ccc1)C1CCCCCCN1 + hydrogen atom, [H] | 472.1
C-H: O=S(=O)(Nc1[c]cccc1)C1CCCCCCN1 + hydrogen atom, [H] | 471.6
C-N: [NH]S(=O)(=O)C1CCCCCCN1 + phenyl radical, [c]1ccccc1 | 427.8
C-H: O=S(=O)(Nc1ccccc1)C1C[CH]CCCCN1 + hydrogen atom, [H] | 404.2
C-H: O=S(=O)(Nc1ccccc1)C1[CH]CCCCCN1 + hydrogen atom, [H] | 400.7
C-H: O=S(=O)(Nc1ccccc1)C1CCCC[CH]CN1 + hydrogen atom, [H] | 400.5
C-H: O=S(=O)(Nc1ccccc1)C1CCC[CH]CCN1 + hydrogen atom, [H] | 399.7
C-H: O=S(=O)(Nc1ccccc1)C1CC[CH]CCCN1 + hydrogen atom, [H] | 390.6
N-H: O=S(=O)(Nc1ccccc1)C1CCCCCC[N]1 + hydrogen atom, [H] | 389.7
C-H: O=S(=O)(Nc1ccccc1)C1CCCCC[CH]N1 + hydrogen atom, [H] | 379.7
N-H: O=S(=O)([N]c1ccccc1)C1CCCCCCN1 + hydrogen atom, [H] | 376.6
C-H: O=S(=O)(Nc1ccccc1)[C]1CCCCCCN1 + hydrogen atom, [H] | 370.6
C-S: O=[S](=O)Nc1ccccc1 + [CH]1CCCCCCN1 | 284.7
N-S: O=[S](=O)C1CCCCCCN1 + [NH]c1ccccc1 | 224.2